Calculated positions (Å) and forces (kJ/mol/Å, ±0.9), distorted molecules. Atoms in the order of the SMILES, hydrogens last

C[Si](C)(C)/C=C/C(=O)CC(=O)O

Energy above the relaxed shape: 98.0 kJ/mol

26
positions, forces
C -2.376 0.499 -1.236 -242.3 103.6 149.1
Si -1.983 -0.283 0.424 -32.3 -250.9 -181.0
C -2.723 0.503 1.841 -253.1 257.5 12.9
C -2.617 -2.149 0.395 92.9 61.7 64.9
C -0.147 -0.270 0.603 33.9 -9.4 -44.7
C 0.739 0.233 -0.282 -16.0 -183.2 333.1
C 2.161 0.185 0.005 54.2 184.5 -140.8
O 2.602 -0.302 1.000 88.7 -125.7 178.8
C 3.064 0.910 -0.996 -41.6 -414.5 -133.6
C 4.569 0.692 -0.930 -8.4 44.4 -145.7
O 5.272 1.027 -1.848 -17.8 22.3 -0.5
O 5.068 0.113 0.122 56.9 -50.1 88.2
H -2.026 0.117 -2.130 112.8 -129.6 -145.0
H -2.025 1.524 -1.214 -14.8 42.1 4.3
H -3.505 0.517 -1.413 125.4 19.0 48.8
H -2.453 1.579 1.919 0.7 -56.0 -3.9
H -2.502 0.066 2.773 41.9 -69.5 102.6
H -3.868 0.532 1.772 142.2 -22.6 -3.9
H -2.106 -2.655 -0.431 -14.3 -2.6 5.8
H -2.321 -2.699 1.345 -56.2 65.8 -103.3
H -3.705 -2.196 0.214 46.7 0.0 25.8
H 0.275 -0.773 1.453 31.7 -10.8 44.3
H 0.423 0.706 -1.098 -107.5 177.9 -324.2
H 2.863 1.901 -1.059 -64.7 298.8 8.7
H 2.692 0.495 -2.000 79.9 58.9 104.2
H 4.336 -0.176 0.679 -38.6 -11.4 55.3

Bond to hydrogen, length, relaxed length, force on H away from its neighbour:
C1–H13 1.033 1.091 211.6
C1–H14 1.084 1.091 35.1
C1–H15 1.143 1.090 -131.1
C3–H16 1.112 1.090 -54.3
C3–H17 1.053 1.090 128.5
C3–H18 1.147 1.091 -142.2
C4–H19 1.095 1.090 -9.8
C4–H20 1.137 1.090 -132.8
C4–H21 1.104 1.091 -50.3
C5–H22 1.074 1.090 52.6
C6–H23 0.995 1.084 384.7
C9–H24 1.013 1.094 304.6
C9–H25 1.148 1.090 -138.3
O12–H26 0.964 0.979 64.7

O=C(O)[C@H]1O[C@H]1C1CC1

Energy above the relaxed shape: 122.2 kJ/mol

17
positions, forces
O 1.036 0.468 2.368 -375.7 253.9 -193.8
C 0.074 1.170 1.888 269.7 -173.6 368.9
O -0.984 1.567 2.689 214.4 -208.8 131.6
C -0.033 1.689 0.529 -263.8 56.0 221.3
O 1.058 1.747 -0.218 264.3 -80.0 -196.6
C 0.078 0.735 -0.530 -215.1 48.2 -375.2
C 0.348 -0.718 -0.445 39.3 -13.2 -64.9
C -0.616 -1.730 -1.039 -289.1 206.9 -36.7
C 0.615 -1.470 -1.739 243.3 -55.2 -150.1
H -0.712 1.077 3.567 -95.2 136.5 -206.2
H -0.725 2.502 0.403 -36.6 23.5 25.3
H -0.632 1.076 -1.477 192.6 -109.0 213.9
H 0.957 -1.047 0.369 5.6 -0.1 46.7
H -1.567 -1.316 -1.488 121.8 -22.0 43.4
H -0.880 -2.590 -0.509 33.0 -127.3 70.7
H 0.571 -0.878 -2.697 7.6 -79.7 115.4
H 1.420 -2.284 -1.704 -115.9 144.1 -13.5

Bond to hydrogen, length, relaxed length, force on H away from its neighbour:
O3–H10 1.042 0.967 -262.9
C4–H11 1.075 1.082 38.4
C6–H12 1.232 1.086 -305.6
C7–H13 1.069 1.078 38.8
C8–H14 1.130 1.081 -127.8
C8–H15 1.044 1.079 132.4
C9–H16 1.127 1.081 -140.3
C9–H17 1.145 1.079 -184.3